## Conformers (computed, isolated molecules, atoms numbered as in the SMILES, hydrogens last, ±0.4 kJ/mol)

### C#CCNC(=O)[C@H](N)CO

{"conformer": "1", "shape": "C2-C3-N4-C5 -127°; C3-N4-C5-O6 -3°; N4-C5-C7-N8 -29°; C5-C7-N8-H16 -80°; C5-C7-C9-O10 60°", "energy_above_the_lowest_kj_per_mol": 0.0}
{"conformer": "2", "shape": "C2-C3-N4-C5 -114°; C3-N4-C5-O6 -3°; N4-C5-C7-N8 -20°; C5-C7-N8-H16 160°; C5-C7-C9-O10 -65°; hydrogen bond O10-H···O6 1.95 Å", "energy_above_the_lowest_kj_per_mol": 0.5}
{"conformer": "3", "shape": "C2-C3-N4-C5 158°; C3-N4-C5-O6 2°; N4-C5-C7-N8 -21°; C5-C7-N8-H16 161°; C5-C7-C9-O10 -65°; hydrogen bond O10-H···O6 1.95 Å", "energy_above_the_lowest_kj_per_mol": 0.8}
{"conformer": "4", "shape": "C2-C3-N4-C5 157°; C3-N4-C5-O6 -2°; N4-C5-C7-N8 5°; C5-C7-N8-H16 -154°; C5-C7-C9-O10 -65°; hydrogen bond O10-H···O6 1.97 Å", "energy_above_the_lowest_kj_per_mol": 5.4}
{"conformer": "5", "shape": "C2-C3-N4-C5 -119°; C3-N4-C5-O6 -4°; N4-C5-C7-N8 -158°; C5-C7-N8-H16 -33°; C5-C7-C9-O10 178°; hydrogen bond O10-H···N8 2.20 Å", "energy_above_the_lowest_kj_per_mol": 10.5}

### C#CCNC(=O)[C@H](N)[S@](C)=O

{"conformer": "1", "shape": "C2-C3-N4-C5 -162°; C3-N4-C5-O6 4°; N4-C5-C7-N8 174°; C5-C7-N8-H17 8°; C5-C7-S9-C10 54°; hydrogen bond N4-H···O11 1.94 Å; hydrogen bond N8-H···O6 2.10 Å", "energy_above_the_lowest_kj_per_mol": 0.0}
{"conformer": "2", "shape": "C2-C3-N4-C5 -150°; C3-N4-C5-O6 4°; N4-C5-C7-N8 175°; C5-C7-N8-H17 8°; C5-C7-S9-C10 54°; hydrogen bond N4-H···O11 1.94 Å; hydrogen bond N8-H···O6 2.11 Å", "energy_above_the_lowest_kj_per_mol": 0.2}
{"conformer": "3", "shape": "C2-C3-N4-C5 -165°; C3-N4-C5-O6 2°; N4-C5-C7-N8 -16°; C5-C7-N8-H17 178°; C5-C7-S9-C10 -81°", "energy_above_the_lowest_kj_per_mol": 8.4}
{"conformer": "4", "shape": "C2-C3-N4-C5 -149°; C3-N4-C5-O6 1°; N4-C5-C7-N8 -18°; C5-C7-N8-H17 178°; C5-C7-S9-C10 -81°", "energy_above_the_lowest_kj_per_mol": 8.5}
{"conformer": "5", "shape": "C2-C3-N4-C5 160°; C3-N4-C5-O6 3°; N4-C5-C7-N8 -19°; C5-C7-N8-H17 178°; C5-C7-S9-C10 -81°", "energy_above_the_lowest_kj_per_mol": 9.0}

### C#CCNC(=O)[C@H](N)SC

{"conformer": "1", "shape": "C2-C3-N4-C5 96°; C3-N4-C5-O6 9°; N4-C5-C7-N8 164°; C5-C7-N8-H16 28°; C5-C7-S9-C10 63°; hydrogen bond N8-H···O6 2.14 Å", "energy_above_the_lowest_kj_per_mol": 0.0}
{"conformer": "2", "shape": "C2-C3-N4-C5 -174°; C3-N4-C5-O6 1°; N4-C5-C7-N8 160°; C5-C7-N8-H16 29°; C5-C7-S9-C10 65°", "energy_above_the_lowest_kj_per_mol": 1.2}
{"conformer": "3", "shape": "C2-C3-N4-C5 -115°; C3-N4-C5-O6 -6°; N4-C5-C7-N8 158°; C5-C7-N8-H16 30°; C5-C7-S9-C10 65°", "energy_above_the_lowest_kj_per_mol": 2.3}
{"conformer": "4", "shape": "C2-C3-N4-C5 177°; C3-N4-C5-O6 8°; N4-C5-C7-N8 -153°; C5-C7-N8-H16 -36°; C5-C7-S9-C10 58°", "energy_above_the_lowest_kj_per_mol": 2.7}
{"conformer": "5", "shape": "C2-C3-N4-C5 -164°; C3-N4-C5-O6 8°; N4-C5-C7-N8 -150°; C5-C7-N8-H16 -159°; C5-C7-S9-C10 60°", "energy_above_the_lowest_kj_per_mol": 2.8}